**Bonds broken and formed (calculated, gas phase, 298.15 K, bond dissociation enthalpies in kcal/mol, machine-learned potential, ±0.4 kcal/mol)**

CC=CC(=O)O + hydrogen bromide, Br -> CC=CBr + formic acid, O=CO: ΔH 13.6 kcal/mol
  broken: C-C in CC=CC(=O)O 105.8, Br-H in hydrogen bromide, Br 87.2
  formed: C-Br in CC=CBr 81.0, C-H in formic acid, O=CO 98.4